**Proton affinities (computed, gas phase, 298.15 K, ±0.6 kcal/mol)**

**C=Cc1cc2ccc(C=O)cc2o1**

| ion formed | atom | proton affinity (kcal/mol) |
| --- | --- | --- |
| C=Cc1cc2ccc(C=[OH+])cc2o1 | O | 210.0 |

**C=Cc1cc2ccc(CN)cc2o1**

| ion formed | atom | proton affinity (kcal/mol) |
| --- | --- | --- |
| C=Cc1cc2ccc(C[NH3+])cc2o1 | N | 222.8 |

**C=Cc1cc2ccc(N(C)C)cc2o1**

| ion formed | atom | proton affinity (kcal/mol) |
| --- | --- | --- |
| C=Cc1cc2ccc([NH+](C)C)cc2o1 | N | 227.5 |